Computed isomers (gas phase, 298.15 K)

C8H11FO3 (±0.2 kcal/mol):

| isomer | ΔH relative to the lowest isomer listed (kcal/mol) |
| --- | --- |
| C=C[C@H](OC/C=C\F)OC(C)=O | 0.6 |
| C=C[C@H](OC/C=C/F)OC(C)=O | 0.0 |

C13H10N2O (±0.7 kcal/mol):

| isomer | ΔH relative to the lowest isomer listed (kcal/mol) |
| --- | --- |
| C=C[C@H](C#N)O/C=C\c1ccc(C#N)cc1 | 40.0 |
| C#CC[C@H]1C(=O)N[C@@H]1c1ccc(C#N)cc1 | 39.3 |
| CC#CCC(=O)/N=C/c1ccc(C#N)cc1 | 38.8 |
| N#Cc1ccc(N2C[C@H]2c2ccco2)cc1 | 36.9 |
| C=C[C@H](O/C=C/C#N)c1ccc(C#N)cc1 | 35.7 |
| C=C(CO/C=C/C#N)c1ccc(C#N)cc1 | 33.9 |
| N#Cc1ccc([C@H]2N[C@@H]2c2ccco2)cc1 | 31.7 |
| N#CC[C@H](C=O)/C=C/c1ccc(C#N)cc1 | 17.9 |
| O=C=C(Cc1ccncc1)c1ccncc1 | 15.7 |
| N#CC/C=C/C(=O)Cc1ccc(C#N)cc1 | 13.8 |
| N#Cc1ccc([C@H]2CC[C@@H](C#N)C2=O)cc1 | 1.7 |
| N#Cc1ccc(-c2ncccc2CO)cc1 | 0.0 |

C10H11FN2 (±0.6 kcal/mol):

| isomer | ΔH relative to the lowest isomer listed (kcal/mol) |
| --- | --- |
| C=C[C@H](F)N/C=C/c1ccncc1 | 28.0 |
| NC/N=C/C=C/c1ccc(F)cc1 | 22.6 |
| CN(C)c1cccc2cc(F)[nH]c12 | 11.4 |
| CN(C)c1c[nH]c2cc(F)ccc12 | 10.7 |
| N#C[C@H](CCN)c1ccc(F)cc1 | 7.2 |
| N#C[C@](N)(CF)Cc1ccccc1 | 7.1 |
| Cc1ccc([C@](N)(C#N)CF)cc1 | 6.6 |
| N#CC[C@H](CN)c1ccc(F)cc1 | 6.4 |
| N#CCC[C@H](N)c1ccc(F)cc1 | 4.4 |
| N#C[C@](N)(F)CCc1ccccc1 | 2.9 |
| N#CCC[C@H](F)c1ccc(N)cc1 | 0.0 |
| Cc1ccc(C[C@](N)(F)C#N)cc1 | 0.0 |

C14H19N (±0.2 kcal/mol):

| isomer | ΔH relative to the lowest isomer listed (kcal/mol) |
| --- | --- |
| Cc1ccc(/C=C\N(C)CC2CC2)cc1 | 4.1 |
| Cc1ccc(/C=C/N(C)CC2CC2)cc1 | 0.0 |